Enthalpies of isomers (computed, gas phase, 298.15 K):

**C11H19NO (±0.2 kcal/mol)**

isomer	ΔH relative to the lowest isomer listed (kcal/mol)
CC(=O)N[C@H]1CC[C@H](C)[C@H]2CC[C@H]21	0.0
CC(=O)N[C@H]1CC[C@@H](C)[C@H]2CC[C@H]21	3.2
CC(=O)N[C@H]1CC[C@@H](C)[C@@H]2CC[C@H]21	5.3
CC(=O)N[C@H]1CC[C@H](C)[C@@H]2CC[C@H]21	9.4

**C8H8O4 (±0.2 kcal/mol)**

isomer	ΔH relative to the lowest isomer listed (kcal/mol)
C#CC(=O)/C=C/[C@H](O)C(=O)OC	0.0
C#CC(=O)/C=C\[C@H](O)C(=O)OC	3.4

**C13H23N (±0.6 kcal/mol)**

isomer	ΔH relative to the lowest isomer listed (kcal/mol)
C1CC[C@]23CCCN[C@@H]2CCC[C@@H]3C1	0.0
C1CC[C@H]2[C@H](C1)C[C@H]1CCNCC[C@@H]12	9.2
CC(C)(C)C#CC1CCCNCCC1	52.9

**C12H10ClNO4 (±0.8 kcal/mol)**

isomer	ΔH relative to the lowest isomer listed (kcal/mol)
O=C(O)C[C@H]1C(=O)NC(=O)[C@@H]1c1ccc(Cl)cc1	0.0
CC(=O)O[C@H]1C(=O)NC(=O)[C@@H]1c1ccc(Cl)cc1	12.0

**C3H8BClO3 (±0.4 kcal/mol)**

isomer	ΔH relative to the lowest isomer listed (kcal/mol)
OB(O)CC[C@H](O)Cl	0.0
OC[C@H](Cl)CB(O)O	1.9
OB(O)[C@H](O)CCCl	5.6

**C5H8N4 (±0.4 kcal/mol)**

isomer	ΔH relative to the lowest isomer listed (kcal/mol)
CN(C)c1ncncn1	0.0
C1CNc2[nH]nnc2C1	24.7
C1Cc2nn[nH]c2CN1	26.9
C=Cn1cc(CN)nn1	39.8

**C4H11NSi (±0.3 kcal/mol)**

isomer	ΔH relative to the lowest isomer listed (kcal/mol)
CCC(=N)C[SiH3]	0.0
CC[C@H]1N[C@@H]1[SiH3]	21.5

**C14H23ClN2O3 (±0.3 kcal/mol)**

isomer	ΔH relative to the lowest isomer listed (kcal/mol)
CO[C@H]1CCC[C@H](C(=O)N(C(C)=O)[C@@]2(Cl)CCCN2)C1	0.0
CO[C@H]1CCC[C@H](C(=O)N(C(C)=O)[C@]2(Cl)CCCN2)C1	0.1
CO[C@H]1CCC[C@@H](C(=O)N(C(C)=O)[C@]2(Cl)CCCN2)C1	0.8
CO[C@H]1CCC[C@@H](C(=O)N(C(C)=O)[C@@]2(Cl)CCCN2)C1	3.0